# Dissociation curves, computed (isolated molecules, molecules kept rigid in the shapes that they have in contact, zero with the same shapes far apart, ±0.1 kcal/mol)

## Cl[C@@H]1CCN=N1 and c1ccoc1, N···C

{"distance_angstrom": 2.92, "energy_kcal_per_mol": -2.4}
{"distance_angstrom": 3.12, "energy_kcal_per_mol": -4.4}
{"distance_angstrom": 3.32, "energy_kcal_per_mol": -4.8}
{"distance_angstrom": 3.52, "energy_kcal_per_mol": -4.6}
{"distance_angstrom": 3.72, "energy_kcal_per_mol": -4.0}
{"distance_angstrom": 4.02, "energy_kcal_per_mol": -3.2}
{"distance_angstrom": 4.32, "energy_kcal_per_mol": -2.4}
{"distance_angstrom": 4.82, "energy_kcal_per_mol": -1.5}
{"distance_angstrom": 5.32, "energy_kcal_per_mol": -1.0}
{"distance_angstrom": 6.32, "energy_kcal_per_mol": -0.4}
{"distance_angstrom": 7.32, "energy_kcal_per_mol": -0.2}
{"distance_angstrom": 9.32, "energy_kcal_per_mol": -0.1}

## c1cc[nH+]cc1 and NC=O, H···O

{"distance_angstrom": 1.22, "energy_kcal_per_mol": -13.0}
{"distance_angstrom": 1.42, "energy_kcal_per_mol": -23.6}
{"distance_angstrom": 1.62, "energy_kcal_per_mol": -25.8}
{"distance_angstrom": 1.82, "energy_kcal_per_mol": -24.7}
{"distance_angstrom": 2.02, "energy_kcal_per_mol": -22.3}
{"distance_angstrom": 2.32, "energy_kcal_per_mol": -18.6}
{"distance_angstrom": 2.62, "energy_kcal_per_mol": -15.4}
{"distance_angstrom": 3.12, "energy_kcal_per_mol": -11.5}
{"distance_angstrom": 3.62, "energy_kcal_per_mol": -9.0}
{"distance_angstrom": 4.62, "energy_kcal_per_mol": -6.0}
{"distance_angstrom": 5.62, "energy_kcal_per_mol": -4.3}
{"distance_angstrom": 7.62, "energy_kcal_per_mol": -2.6}

## ClC1C=C1 and CC(N)=O, Cl···N

{"distance_angstrom": 3.12, "energy_kcal_per_mol": -4.2}
{"distance_angstrom": 3.32, "energy_kcal_per_mol": -6.0}
{"distance_angstrom": 3.52, "energy_kcal_per_mol": -6.5}
{"distance_angstrom": 3.72, "energy_kcal_per_mol": -6.2}
{"distance_angstrom": 3.92, "energy_kcal_per_mol": -5.6}
{"distance_angstrom": 4.22, "energy_kcal_per_mol": -4.6}
{"distance_angstrom": 4.52, "energy_kcal_per_mol": -3.6}
{"distance_angstrom": 5.02, "energy_kcal_per_mol": -2.4}
{"distance_angstrom": 5.52, "energy_kcal_per_mol": -1.6}
{"distance_angstrom": 6.52, "energy_kcal_per_mol": -0.8}
{"distance_angstrom": 7.52, "energy_kcal_per_mol": -0.4}
{"distance_angstrom": 9.52, "energy_kcal_per_mol": -0.2}

## O=C(F)CBr and Nc1ccccc1, C···C

{"distance_angstrom": 2.77, "energy_kcal_per_mol": -3.5}
{"distance_angstrom": 2.97, "energy_kcal_per_mol": -6.3}
{"distance_angstrom": 3.17, "energy_kcal_per_mol": -7.0}
{"distance_angstrom": 3.37, "energy_kcal_per_mol": -6.6}
{"distance_angstrom": 3.57, "energy_kcal_per_mol": -5.9}
{"distance_angstrom": 3.87, "energy_kcal_per_mol": -4.6}
{"distance_angstrom": 4.17, "energy_kcal_per_mol": -3.6}
{"distance_angstrom": 4.67, "energy_kcal_per_mol": -2.4}
{"distance_angstrom": 5.17, "energy_kcal_per_mol": -1.6}
{"distance_angstrom": 6.17, "energy_kcal_per_mol": -0.8}
{"distance_angstrom": 7.17, "energy_kcal_per_mol": -0.5}
{"distance_angstrom": 9.17, "energy_kcal_per_mol": -0.2}

## C=CC(=C)C=O and O=c1cccc[nH]1, C···H

{"distance_angstrom": 2.02, "energy_kcal_per_mol": -5.3}
{"distance_angstrom": 2.22, "energy_kcal_per_mol": -7.2}
{"distance_angstrom": 2.42, "energy_kcal_per_mol": -7.6}
{"distance_angstrom": 2.62, "energy_kcal_per_mol": -7.3}
{"distance_angstrom": 2.82, "energy_kcal_per_mol": -6.7}
{"distance_angstrom": 3.12, "energy_kcal_per_mol": -5.6}
{"distance_angstrom": 3.42, "energy_kcal_per_mol": -4.5}
{"distance_angstrom": 3.92, "energy_kcal_per_mol": -3.1}
{"distance_angstrom": 4.42, "energy_kcal_per_mol": -2.1}
{"distance_angstrom": 5.42, "energy_kcal_per_mol": -1.1}
{"distance_angstrom": 6.42, "energy_kcal_per_mol": -0.6}
{"distance_angstrom": 8.42, "energy_kcal_per_mol": -0.3}

## C and NC(N)=O, C···N

{"distance_angstrom": 3.14, "energy_kcal_per_mol": -0.4}
{"distance_angstrom": 3.34, "energy_kcal_per_mol": -1.4}
{"distance_angstrom": 3.54, "energy_kcal_per_mol": -1.7}
{"distance_angstrom": 3.74, "energy_kcal_per_mol": -1.5}
{"distance_angstrom": 3.94, "energy_kcal_per_mol": -1.3}
{"distance_angstrom": 4.24, "energy_kcal_per_mol": -1.0}
{"distance_angstrom": 4.54, "energy_kcal_per_mol": -0.7}
{"distance_angstrom": 5.04, "energy_kcal_per_mol": -0.4}
{"distance_angstrom": 5.54, "energy_kcal_per_mol": -0.2}
{"distance_angstrom": 6.54, "energy_kcal_per_mol": -0.1}
{"distance_angstrom": 7.54, "energy_kcal_per_mol": 0.0}
{"distance_angstrom": 9.54, "energy_kcal_per_mol": 0.0}